# Calculated tautomers (isolated molecules, 298.15 K, from a machine-learned potential, ±0.02 eV)

tautomer A: tautomer B, ΔH (A to B) (eV), ΔG (A to B) (eV)
CC(=O)CCC(=S)OCC#N: C=C(O)CCC(=S)OCC#N, 0.556, 0.579
CC(=O)CCC(=S)OCC#N: CC(O)=CC=C(S)OCC#N, 0.862, 0.880
CC(=O)CCC(=S)OCC#N: CC(O)=CCC(=S)OCC#N, 0.436, 0.456
CC(=O)CCC(=S)OCC#N: CC(=O)CC=C(S)OCC#N, 0.653, 0.595
CC(=O)CCOC(=S)C[Si](C)(C)C: CC(O)=CCOC(=S)C[Si](C)(C)C, 0.447, 0.469
CC(=O)CCOC(=S)C[Si](C)(C)C: CC(O)=CCOC(S)=C[Si](C)(C)C, 1.162, 1.139
CC(=O)CCOC(=S)C[Si](C)(C)C: CC(=O)CCOC(S)=C[Si](C)(C)C, 0.665, 0.612
CC(=O)CCOC(=S)C[Si](C)(C)C: C=C(O)CCOC(S)=C[Si](C)(C)C, 1.195, 1.211